# Tautomeric equilibria, calculated (isolated molecules, 298.15 K, machine-learned potential, ±0.6 kcal/mol)

tautomer A: tautomer B, ΔH (A to B) (kcal/mol), ΔG (A to B) (kcal/mol), B at equilibrium (%)
C=C(O)Nc1ccc(C#N)c(CC)c1: CCc1cc(NC(C)=O)ccc1C#N, -23.8, -24.5, >99
CCc1cc(N=C(C)O)ccc1C#N: CCc1cc(NC(C)=O)ccc1C#N, -9.8, -10.3, >99
C=C(O)Oc1ccc2cccc(C)c2c1: CC(=O)Oc1ccc2cccc(C)c2c1, -24.2, -24.7, >99
C=C(O)N(C)CC1CC1: CC(=O)N(C)CC1CC1, -24.0, -24.7, >99
C#CCOC(=O)c1cccc(C(=N)O)c1: C#CCOC(=O)c1cccc(C(N)=O)c1, -11.7, -12.0, >99